Tautomers, computed (gas phase, 298.15 K, machine-learned potential, ±2 kJ/mol)

tautomer A	tautomer B	ΔH (A to B) (kJ/mol)	ΔG (A to B) (kJ/mol)
CC(=O)Nc1cc(C(C)(C)C)on1	CC(O)=Nc1cc(C(C)(C)C)on1	26	30
CC(=O)Nc1cc(C(C)(C)C)on1	C=C(O)Nc1cc(C(C)(C)C)on1	98	101
CC(=O)Nc1cc(C(C)(C)C)on1	CC(=O)N=c1cc(C(C)(C)C)o[nH]1	63	64
CC(=O)Nc1cc(C(C)(C)C)on1	C=C(O)N=c1cc(C(C)(C)C)o[nH]1	161	166
CC(=O)Nc1cc(C(C)C)on1	CC(=O)N=c1cc(C(C)C)o[nH]1	63	64
CC(=O)Nc1cc(C(C)C)on1	CC(=O)NC1=NOC(=C(C)C)C1	70	67
CC(=O)Nc1cc(C(C)C)on1	CC(O)=Nc1cc(C(C)C)on1	26	30
CC(=O)Nc1cc(C(C)C)on1	CC(O)=NC1=CC(=C(C)C)ON1	154	155
CC(=O)Nc1cc(C)no1	CC(=O)N=c1cc(C)[nH]o1	85	87
CC(=O)Nc1cc(C)no1	C=C(O)N=c1cc(C)[nH]o1	163	167
CC(=O)Nc1cc(C)no1	C=C(O)N=C1CC(=C)NO1	217	220
CC(=O)Nc1cc(C)no1	C=C1C=C(NC(C)=O)ON1	126	127
CC(=O)Nc1cc(C)on1	C=C(O)NC1=CC(=C)ON1	227	231
CC(=O)Nc1cc(C)on1	CC(O)=Nc1cc(C)on1	26	30
CC(=O)Nc1cc(C)on1	C=C1CC(NC(C)=O)=NO1	84	85
CC(=O)Nc1cc(C)on1	C=C(O)N=c1cc(C)o[nH]1	164	169
CC(=O)Nc1cc(C2CC2)no1	CC(=O)N=C1CC(=C2CC2)NO1	174	174
CC(=O)Nc1cc(C2CC2)no1	C=C(O)NC1=CC(=C2CC2)NO1	265	263
CC(=O)Nc1cc(C2CC2)no1	C=C(O)N=c1cc(C2CC2)[nH]o1	163	166
CC(=O)Nc1cc(C2CC2)no1	CC(=O)N=c1cc(C2CC2)[nH]o1	85	86
CC(=O)Nc1cc(C=O)on1	CC(=O)N=c1cc(C=O)o[nH]1	72	73
CC(=O)Nc1cc(C=O)on1	CC(O)=Nc1cc(C=O)on1	27	31
CC(=O)Nc1cc(C=O)on1	C=C(O)N=c1cc(C=O)o[nH]1	170	174
CC(=O)Nc1cc(C=O)on1	C=C(O)Nc1cc(C=O)on1	100	102